# Geometry and vibrations, calculated (gas phase, Å, at the energy minimum)

## N[C@H]1CCC[C@@H]1c1ccccc1, C11H15N

Vibrational wavenumbers, cm⁻¹: 31, 44, 89, 128, 209, 222, 270, 313, 394, 412, 419, 523, 557, 607, 627, 650, 713, 761, 778, 805, 859, 872, 904, 920, 933, 956, 985, 988, 1005, 1018, 1019, 1049, 1055, 1087, 1099, 1151, 1172, 1191, 1200, 1204, 1234, 1243, 1280, 1290, 1297, 1321, 1328, 1334, 1350, 1376, 1400, 1417, 1488, 1496, 1502, 1523, 1534, 1631, 1653, 1656, 2944, 3034, 3047, 3057, 3068, 3091, 3102, 3119, 3171, 3174, 3186, 3194, 3207, 3490, 3575
Zero-point energy: 150.1 kcal/mol
Entropy at 298.15 K (vibrations below 60 cm^-1 counted as 60): 429.3 J/(mol K)
Rotational constants (GHz): 2.000, 0.576, 0.531

27
N[C@H]1CCC[C@@H]1c1ccccc1
H -1.37 -0.72 -2.90
H 1.05 1.49 -1.58
H 2.41 -1.21 -0.19
H 3.26 1.04 3.35
H 0.90 1.78 3.43
H -1.85 -0.78 0.97
N 0.32 1.09 -2.16
H -3.44 -0.57 -0.69
C 2.07 -0.56 0.60
C -2.54 -1.04 -1.08
H -1.36 -2.31 0.29
H -0.04 1.84 -2.73
C 2.56 0.71 2.59
H -2.52 0.58 -2.58
C -1.51 -1.26 0.05
H -2.85 -1.98 -1.54
C -0.22 -0.59 -0.43
C -0.74 0.55 -1.31
C -1.84 -0.13 -2.11
H -0.70 1.02 1.72
H -1.19 1.30 -0.65
C 0.74 -0.16 0.64
C 1.23 1.12 2.64
C 2.98 -0.13 1.57
C 0.33 0.69 1.67
H 0.31 -1.28 -1.11
H 4.01 -0.46 1.53

## NC[C@H]1CCC[C@@H]1C(=O)OO, C7H13NO3

Vibrational wavenumbers, cm⁻¹: 31, 50, 106, 134, 172, 198, 229, 272, 292, 321, 390, 430, 461, 497, 558, 609, 716, 760, 835, 839, 876, 896, 926, 935, 946, 1004, 1013, 1027, 1057, 1082, 1112, 1138, 1156, 1169, 1213, 1246, 1257, 1285, 1308, 1324, 1335, 1351, 1357, 1383, 1420, 1437, 1496, 1497, 1500, 1515, 1521, 1659, 1780, 2988, 3021, 3031, 3054, 3057, 3067, 3083, 3101, 3106, 3122, 3504, 3510, 3594
Zero-point energy: 129.2 kcal/mol
Entropy at 298.15 K (vibrations below 60 cm^-1 counted as 60): 435.9 J/(mol K)
Rotational constants (GHz): 1.533, 0.858, 0.632

24
NC[C@H]1CCC[C@@H]1C(=O)OO
H 1.66 -2.73 -1.43
O -2.18 -0.71 -1.61
H 2.59 -1.24 0.32
C 0.07 2.00 1.28
C -1.54 -0.66 -0.43
C 1.75 -0.99 -0.34
H 2.15 -0.43 -1.19
H 0.36 -0.67 1.26
H -0.10 0.43 -1.50
C -0.42 0.33 -0.46
N 1.04 -2.16 -0.87
C -0.88 1.71 0.10
C 1.33 1.21 0.93
H 0.25 3.06 1.41
H -0.35 1.61 2.20
O -1.91 -1.32 0.52
C 0.77 -0.11 0.41
H -1.92 1.70 0.41
H 1.89 1.71 0.14
O -3.30 -1.61 -1.54
H 0.71 -2.74 -0.11
H 2.00 1.07 1.78
H -0.77 2.46 -0.67
H -3.21 -1.91 -0.61

## NC[C@H]1CCC[C@@H]1C1CC1, C9H17N

Vibrational wavenumbers, cm⁻¹: 48, 80, 132, 172, 188, 210, 254, 300, 320, 426, 451, 462, 562, 654, 773, 824, 829, 837, 872, 882, 900, 923, 934, 959, 987, 995, 1021, 1040, 1048, 1069, 1075, 1091, 1115, 1137, 1144, 1176, 1204, 1209, 1228, 1249, 1258, 1284, 1299, 1312, 1324, 1336, 1349, 1355, 1382, 1425, 1439, 1475, 1492, 1497, 1512, 1517, 1519, 1656, 2974, 3011, 3022, 3032, 3039, 3048, 3054, 3093, 3094, 3102, 3134, 3138, 3143, 3224, 3238, 3496, 3583
Zero-point energy: 156.7 kcal/mol
Entropy at 298.15 K (vibrations below 60 cm^-1 counted as 60): 414.9 J/(mol K)
Rotational constants (GHz): 1.506, 1.227, 0.770

27
NC[C@H]1CCC[C@@H]1C1CC1
C -0.35 0.26 -0.36
H -0.23 1.34 -0.36
C 1.78 0.35 -1.84
H 0.40 -1.36 -1.66
H -2.46 0.59 0.02
H 1.92 2.22 2.19
H -2.15 -0.22 -1.52
H 2.08 1.19 -1.23
H -2.92 -1.78 0.52
C 0.51 0.75 2.00
H 2.59 -0.28 -2.18
H -1.44 -2.27 -0.31
C 0.12 -0.32 1.00
H 0.13 1.51 -2.76
C -1.90 -1.47 0.28
H 0.67 0.28 2.98
H 0.99 -0.96 0.83
C -1.83 -0.15 -0.48
H -0.72 -2.07 2.04
C 0.60 0.54 -2.76
C 0.46 -0.28 -1.52
N 1.67 1.50 1.53
H -1.65 -0.59 2.23
H -0.32 1.45 2.11
C -1.06 -1.18 1.52
H 2.47 0.88 1.46
H 0.62 0.04 -3.72

## NC[C@H]1CCC[C@@H]1C=O, C7H13NO

Vibrational wavenumbers, cm⁻¹: 41, 75, 135, 164, 219, 250, 280, 348, 420, 432, 553, 612, 670, 763, 840, 879, 885, 930, 946, 964, 996, 1019, 1025, 1052, 1092, 1130, 1144, 1158, 1192, 1237, 1254, 1266, 1287, 1322, 1330, 1340, 1352, 1372, 1405, 1423, 1436, 1496, 1498, 1515, 1524, 1658, 1773, 2915, 2982, 3021, 3029, 3042, 3044, 3050, 3054, 3092, 3098, 3109, 3498, 3589
Zero-point energy: 123.3 kcal/mol
Entropy at 298.15 K (vibrations below 60 cm^-1 counted as 60): 396.6 J/(mol K)
Rotational constants (GHz): 1.995, 1.531, 1.033

22
NC[C@H]1CCC[C@@H]1C=O
C 0.40 -0.16 0.46
C 1.87 0.20 0.36
H 2.34 0.07 1.34
H -2.52 1.22 1.45
H 2.37 -1.56 -0.54
O -0.27 -2.39 -1.20
C -1.83 0.51 1.00
H -1.12 -1.19 -2.56
H -0.24 0.33 2.50
H -0.09 1.71 1.42
C -0.39 0.66 1.48
H -2.19 -0.50 1.23
H -1.66 1.74 -0.76
C -0.59 -1.29 -1.59
H 0.33 -1.22 0.75
C -0.35 0.00 -0.86
H 0.22 0.63 -1.56
H 3.49 -0.40 -0.74
C -1.70 0.68 -0.52
H -2.54 0.26 -1.07
H 1.96 1.26 0.11
N 2.50 -0.57 -0.71